A relaxed molecule: computed positions (nm); atoms in the order of the SMILES, hydrogens last

# NCC(=O)NCC1CCC1

atom x y z
N1 -0.1356 0.2936 0.1644
C2 0.0053 0.2847 0.1266
C3 0.0315 0.1852 0.0143
O4 0.1399 0.1822 -0.0416
N5 -0.0722 0.1040 -0.0146
C6 -0.0622 -0.0026 -0.1120
C7 -0.0337 -0.1369 -0.0485
C8 0.0058 -0.2540 -0.1414
C9 0.1083 -0.2981 -0.0346
C10 0.1011 -0.1556 0.0248
H11 -0.1839 0.3607 0.1065
H12 -0.1449 0.3250 0.2598
H13 0.0626 0.2491 0.2122
H14 0.0499 0.3792 0.0954
H15 -0.1535 0.1145 0.0440
H16 -0.1546 -0.0064 -0.1701
H17 0.0193 0.0240 -0.1793
H18 -0.1165 -0.1665 0.0165
H19 0.0557 -0.2166 -0.2310
H20 -0.0717 -0.3246 -0.1707
H21 0.0654 -0.3718 0.0331
H22 0.2050 -0.3337 -0.0691
H23 0.1768 -0.0900 -0.0178
H24 0.1019 -0.1453 0.1331